## Reaction enthalpies from bond strengths (computed, gas phase, 298.15 K, bond dissociation enthalpies in kcal/mol, ±0.5 kcal/mol)

COc1cnc(C#N)cn1 + S → N#Cc1cnc(S)cn1 + CO: ΔH 6.8 kcal/mol
  broken: C-O in COc1cnc(C#N)cn1 106.5, S-H in S 90.9
  formed: C-S in N#Cc1cnc(S)cn1 85.9, O-H in CO 104.7

COc1cnc(C(C)=O)cn1 + Br → CC(=O)Br + COc1cnccn1: ΔH 4.4 kcal/mol
  broken: C-C in COc1cnc(C(C)=O)cn1 96.3, Br-H in Br 87.2
  formed: C-Br in CC(=O)Br 69.3, C-H in COc1cnccn1 109.8

COc1cnc(C(F)(F)F)cn1 + O → COc1cnc(O)cn1 + FC(F)F: ΔH 4.7 kcal/mol
  broken: C-C in COc1cnc(C(F)(F)F)cn1 106.3, O-H in O 118.6
  formed: C-O in COc1cnc(O)cn1 113.6, C-H in FC(F)F 106.6

COc1cnc(Cc2ccccc2)cn1 + OO → COc1cnc(O)cn1 + OCc1ccccc1: ΔH -55.6 kcal/mol
  broken: C-C in COc1cnc(Cc2ccccc2)cn1 89.2, O-O in OO 50.1
  formed: C-O in COc1cnc(O)cn1 113.6, C-O in OCc1ccccc1 81.3

COc1cnc(Cl)cn1 + [H][H] → COc1cnccn1 + Cl: ΔH -15.1 kcal/mol
  broken: C-Cl in COc1cnc(Cl)cn1 93.6, H-H in [H][H] 104.1
  formed: C-H in COc1cnccn1 109.8, Cl-H in Cl 103.0

COc1cnc(N)cn1 + F → NF + COc1cnccn1: ΔH 61.0 kcal/mol
  broken: N-C in COc1cnc(N)cn1 104.2, F-H in F 136.3
  formed: N-F in NF 69.7, C-H in COc1cnccn1 109.8

COc1cnc(S(C)(=O)=O)cn1 + ClCl → CS(=O)(=O)c1cnc(OCCl)cn1 + Cl: ΔH -28.0 kcal/mol
  broken: C-H in COc1cnc(S(C)(=O)=O)cn1 99.3, Cl-Cl in ClCl 57.8
  formed: C-Cl in CS(=O)(=O)c1cnc(OCCl)cn1 82.1, H-Cl in Cl 103.0